# Deprotonation enthalpy by substituent, computed (gas phase, 298.15 K, ±2 kJ/mol)

| substituent | molecule | product | deprotonation enthalpy (kJ/mol) |
| --- | --- | --- | --- |
| nitro | O=C1CC([N+](=O)[O-])CCN1S | O=C1C[C-]([N+](=O)[O-])CCN1S | 1439.6 |
| formyl | O=CC1CCN(S)C(=O)C1 | O=C[C-]1CCN(S)C(=O)C1 | 1466.9 |
| acetyl | CC(=O)C1CCN(S)C(=O)C1 | CC(=O)[C-]1CCN(S)C(=O)C1 | 1485.8 |
| carboxy | O=C(O)C1CCN(S)C(=O)C1 | O=C(O)[C-]1CCN(S)C(=O)C1 | 1487.7 |
| methylsulfonyl | CS(=O)(=O)C1CCN(S)C(=O)C1 | CS(=O)(=O)[C-]1CCN(S)C(=O)C1 | 1493.8 |
| methoxycarbonyl | COC(=O)C1CCN(S)C(=O)C1 | COC(=O)[C-]1CCN(S)C(=O)C1 | 1501.1 |
| cyano | N#CC1CCN(S)C(=O)C1 | N#C[C-]1CCN(S)C(=O)C1 | 1508.6 |
| carbamoyl | NC(=O)C1CCN(S)C(=O)C1 | NC(=O)[C-]1CCN(S)C(=O)C1 | 1517.1 |